Spring of single atoms of C and F, C12F12, calculated

Start (Å):
C 1.86 0.12 0.11
F 0.48 1.81 0.55
F -0.63 1.80 0.74
F -1.62 0.95 1.06
C -1.81 -0.07 1.27
C -1.37 -1.22 1.34
F -0.34 -1.77 1.80
C 0.85 -1.61 1.90
F 1.68 -0.75 2.27
C 1.85 0.35 2.42
C 1.38 1.34 2.74
F 0.13 1.71 3.07
C -0.97 1.48 3.21
F -1.67 0.75 3.42
C -1.75 -0.46 3.68
C -1.10 -1.37 3.98
F 0.00 -1.94 4.31
C 1.11 -1.58 4.47
F 1.67 -0.51 4.73
C 1.72 0.51 5.03
C 0.97 1.52 5.28
F -0.18 1.88 5.56
F -1.22 1.48 5.54
F -1.80 0.46 6.03

Relaxed: C5F3, C4F, C2F2, CF2 and 2 F2 (fluorine)
Energy released: 9855 kJ/mol, ±2%

Relaxed positions (Å):
C (2.25, -0.61, 2.04); F (-0.25, 2.24, -0.25); F (-1.48, 1.63, 0.07); F (-3.04, -0.34, 1.36); C (-2.01, -1.07, 1.67); C (-1.01, -1.84, 1.30); F (-0.32, -2.43, 0.38); C (2.30, -1.82, 2.07); F (2.34, -3.08, 2.08); C (2.19, 0.74, 2.08); C (2.29, 1.96, 1.73); F (-0.54, 2.71, 2.99); C (-1.78, 3.08, 3.13); F (-2.46, 1.98, 2.96); C (-1.19, -1.63, 2.72); C (-0.81, -1.75, 3.98); F (-0.07, -1.95, 6.25); C (-0.71, -2.24, 5.15); F (2.04, -0.13, 5.18); C (1.81, 1.13, 5.28); C (1.58, 2.29, 5.35); F (1.34, 3.55, 5.44); F (-1.69, 1.87, 6.04); F (-1.51, 0.59, 5.45)

Heated to 2200 K, 1.5 ps at each temperature: C9F4, C2F2, CF2 and 2 F2